Geometry and vibrations (calculated, isolated molecules, Å, at the energy minimum)

O=C(O)C[C@H]1CC[C@@H](CCO)CC1, C10H18O3:

31
O=C(O)C[C@H]1CC[C@@H](CCO)CC1
C 1.480 0.237 -0.241
H -2.360 -2.193 0.270
H -3.570 -0.137 0.855
C 0.739 0.592 1.046
H 1.211 -2.543 -0.086
C -1.926 -1.473 0.970
H 1.275 -1.036 -1.962
H 1.372 1.235 1.664
H 2.530 2.126 -0.399
H -2.328 -1.725 1.957
C -2.499 -0.103 0.639
H -0.147 1.173 0.801
O 1.329 3.268 -2.414
C 0.824 2.338 -1.582
C 0.294 -1.984 -0.301
H 1.293 -1.117 2.200
H -0.318 -2.647 1.598
H -1.751 0.997 -0.805
H -0.223 -0.260 -1.475
H 2.553 1.187 -1.866
H -0.333 -2.636 -0.912
H 0.580 3.796 -2.719
O -0.359 2.282 -1.349
C 0.677 -0.740 -1.096
H -0.203 -0.378 2.731
O -2.355 0.254 -0.725
C 0.367 -0.658 1.842
H 2.406 -0.273 0.052
H -2.073 0.661 1.293
C -0.405 -1.711 1.038
C 1.919 1.469 -1.024

Frequencies (harmonic, cm-1): 33, 76, 105, 113, 142, 178, 226, 238, 254, 290, 311, 357, 372, 404, 442, 456, 511, 522, 570, 660, 674, 698, 744, 787, 790, 860, 871, 882, 914, 949, 960, 984, 1022, 1043, 1077, 1090, 1109, 1116, 1131, 1148, 1160, 1179, 1196, 1235, 1271, 1280, 1298, 1314, 1318, 1337, 1347, 1366, 1377, 1389, 1397, 1398, 1401, 1412, 1414, 1434, 1437, 1458, 1468, 1484, 1495, 1499, 1513, 1524, 1800, 2991, 2998, 3007, 3010, 3023, 3027, 3030, 3034, 3040, 3054, 3057, 3067, 3071, 3086, 3123, 3133, 3767, 3798
Zero-point energy: 173.9 kcal/mol
Entropy at 298.15 K (vibrations below 60 cm^-1 counted as 60): 466.8 J/(mol K)
Rotational constants (GHz): 1.235, 0.560, 0.467

O=C(O)C[C@H]1CC[C@@H](CO)CC1, C9H16O3:

28
O=C(O)C[C@H]1CC[C@@H](CO)CC1
H -0.030 -1.206 0.968
O 3.685 -0.372 -1.098
H -2.394 1.085 -0.881
H 0.660 -1.361 -1.135
H -3.484 0.137 1.105
H 1.866 1.439 -1.081
C 1.307 -0.561 -1.494
H -1.494 -0.409 -1.044
H 3.778 -2.556 -1.680
C -1.372 0.464 0.918
O 2.838 -2.344 -1.729
H 1.090 -0.455 -2.561
C -1.461 0.592 -0.601
H -2.511 -1.344 1.064
H -3.242 -0.812 3.207
C 2.730 -1.038 -1.399
H -1.420 1.469 1.352
H -0.350 1.447 -2.249
C -0.276 1.373 -1.161
H -0.316 2.394 -0.772
H 0.025 -0.216 2.409
C -2.552 -0.319 1.451
O -2.492 -0.319 2.872
C 1.070 0.760 -0.769
C -0.044 -0.170 1.323
H 2.083 0.122 1.032
H 1.160 1.599 1.200
C 1.144 0.601 0.753

Frequencies (harmonic, cm-1): 32, 47, 83, 103, 164, 190, 218, 240, 257, 334, 351, 392, 428, 454, 477, 513, 530, 624, 649, 669, 798, 802, 845, 884, 913, 932, 957, 971, 985, 1020, 1059, 1071, 1103, 1113, 1119, 1150, 1156, 1182, 1199, 1226, 1251, 1266, 1288, 1296, 1301, 1329, 1344, 1358, 1372, 1386, 1392, 1395, 1411, 1435, 1458, 1467, 1490, 1498, 1501, 1510, 1524, 1816, 2987, 3004, 3012, 3019, 3023, 3030, 3034, 3041, 3062, 3063, 3070, 3083, 3099, 3107, 3769, 3862
Zero-point energy: 155.2 kcal/mol
Entropy at 298.15 K (vibrations below 60 cm^-1 counted as 60): 457.6 J/(mol K)
Rotational constants (GHz): 1.791, 0.446, 0.420

O=C(O)C[C@H]1CC[C@@H](Cc2ccccc2)CC1, C15H20O2:

37
O=C(O)C[C@H]1CC[C@@H](Cc2ccccc2)CC1
H 3.285 -0.868 2.031
C 1.148 -0.551 -0.277
H 1.240 1.053 -1.695
C 0.607 -1.609 -1.241
H 4.390 0.671 3.607
H -1.431 -1.695 -0.521
C 3.344 0.805 3.370
H 3.107 2.515 4.651
H 0.859 -2.608 -0.877
H 1.104 -1.490 -2.208
C -2.781 0.035 -2.153
C 0.731 0.844 -0.750
O -4.653 -0.948 -3.206
C -1.280 -0.098 -1.950
C 0.657 1.125 2.763
C 2.719 -0.062 2.482
C -0.899 -1.493 -1.456
H 2.240 -0.599 -0.295
H -0.792 0.061 -2.916
C 0.718 -0.837 1.171
H 0.985 -1.871 1.408
C -3.312 -0.806 -3.280
H -1.013 1.958 -1.351
H -0.366 -0.764 1.269
H -1.307 0.855 -0.023
H 1.068 1.598 -0.036
C 1.277 1.997 3.654
H 0.708 2.796 4.108
C -0.774 0.961 -0.974
H -3.328 -0.221 -1.243
C 2.623 1.840 3.959
H -4.912 -1.465 -3.980
O -2.664 -1.289 -4.172
H -3.048 1.068 -2.389
H -0.394 1.251 2.531
H -1.226 -2.242 -2.178
C 1.368 0.086 2.165

Frequencies (harmonic, cm-1): 23, 30, 38, 47, 86, 102, 123, 194, 222, 275, 300, 316, 350, 351, 396, 411, 428, 462, 501, 521, 541, 596, 628, 639, 645, 667, 711, 750, 795, 805, 830, 838, 858, 887, 896, 925, 930, 953, 960, 986, 992, 999, 1004, 1019, 1050, 1058, 1090, 1102, 1112, 1125, 1132, 1152, 1172, 1174, 1192, 1198, 1218, 1235, 1238, 1284, 1294, 1302, 1309, 1333, 1339, 1348, 1360, 1370, 1383, 1384, 1392, 1398, 1412, 1430, 1464, 1484, 1486, 1490, 1498, 1501, 1508, 1533, 1632, 1654, 1815, 3010, 3012, 3016, 3023, 3030, 3032, 3033, 3037, 3061, 3068, 3078, 3083, 3086, 3088, 3166, 3166, 3184, 3194, 3206, 3770
Zero-point energy: 203.0 kcal/mol
Entropy at 298.15 K (vibrations below 60 cm^-1 counted as 60): 525.6 J/(mol K)
Rotational constants (GHz): 1.388, 0.180, 0.170

O=C(O)C[C@H]1CC[C@@H](S)CC1, C8H14O2S:

25
O=C(O)C[C@H]1CC[C@@H](S)CC1
H 1.865 1.855 -0.914
C -0.437 -2.090 1.008
S -0.362 -1.653 2.782
C 1.387 -0.470 0.303
C 0.036 2.574 -1.634
O 0.225 3.902 -1.486
C -1.011 0.216 0.118
H -1.634 -1.953 3.063
C -1.443 -1.240 0.234
C 0.965 -1.931 0.422
H -1.738 0.767 -0.479
H 0.738 2.295 0.347
H 0.955 -2.378 -0.576
C 0.815 1.787 -0.616
H -1.534 -1.667 -0.770
H 0.331 -0.079 -1.521
H -0.277 4.325 -2.195
H -0.723 -3.139 0.957
H -2.427 -1.310 0.700
H 2.373 -0.412 -0.163
O -0.659 2.116 -2.503
C 0.377 0.336 -0.509
H -0.988 0.667 1.114
H 1.686 -2.492 1.019
H 1.481 -0.027 1.299

Frequencies (harmonic, cm-1): 36, 56, 85, 127, 169, 200, 233, 300, 317, 331, 368, 424, 461, 521, 541, 596, 640, 665, 720, 795, 815, 854, 888, 906, 924, 951, 959, 993, 1056, 1100, 1105, 1110, 1128, 1158, 1180, 1196, 1226, 1257, 1288, 1303, 1311, 1338, 1350, 1355, 1381, 1392, 1395, 1410, 1433, 1464, 1482, 1489, 1493, 1503, 1815, 2704, 3016, 3020, 3026, 3027, 3035, 3038, 3069, 3075, 3078, 3084, 3087, 3092, 3768
Zero-point energy: 134.0 kcal/mol
Entropy at 298.15 K (vibrations below 60 cm^-1 counted as 60): 443.8 J/(mol K)
Rotational constants (GHz): 2.161, 0.437, 0.431

O=C(O)C[C@H]1CC[C@H](c2cccs2)CC1, C12H16O2S:

31
O=C(O)C[C@H]1CC[C@H](c2cccs2)CC1
H -0.980 0.739 -2.199
O -2.912 -0.887 -3.051
H -1.780 -1.047 -0.706
C 0.284 -0.900 1.134
H 0.966 -1.360 1.851
H -1.141 1.289 0.207
C -0.157 1.145 -0.249
S -0.363 1.774 3.022
H 0.214 2.136 -0.515
H 0.061 -2.016 -2.936
C 0.961 1.364 1.995
C 0.148 -1.767 -0.112
C -1.983 -1.603 -3.317
H 0.681 0.193 -1.985
C 0.778 0.506 0.781
C 0.636 2.693 4.067
H 1.137 -1.913 -0.562
H 1.769 0.409 0.323
H -1.077 -3.048 -2.104
H -0.223 -2.758 0.162
C 1.935 2.690 3.649
H 2.727 3.209 4.165
C -0.294 0.273 -1.491
O -1.838 -2.174 -4.533
H -2.601 -1.895 -5.054
C -0.780 -1.132 -1.143
H 0.213 3.182 4.928
H -0.689 -0.819 1.628
H 3.068 1.797 1.965
C -0.879 -2.008 -2.381
C 2.117 1.927 2.461

Frequencies (harmonic, cm-1): 19, 32, 42, 75, 91, 124, 174, 227, 239, 285, 293, 333, 389, 424, 455, 463, 523, 534, 570, 603, 641, 648, 664, 705, 710, 768, 799, 815, 836, 869, 882, 891, 911, 916, 939, 984, 996, 1045, 1060, 1078, 1096, 1107, 1123, 1129, 1153, 1178, 1210, 1213, 1239, 1252, 1284, 1289, 1300, 1328, 1330, 1341, 1349, 1374, 1384, 1389, 1406, 1414, 1432, 1464, 1485, 1486, 1490, 1495, 1504, 1579, 1816, 3001, 3005, 3006, 3021, 3027, 3034, 3038, 3064, 3078, 3082, 3084, 3088, 3204, 3222, 3255, 3771
Zero-point energy: 163.9 kcal/mol
Entropy at 298.15 K (vibrations below 60 cm^-1 counted as 60): 499.8 J/(mol K)
Rotational constants (GHz): 1.774, 0.203, 0.198

O=C[C@H]1CC[C@@H](C2CC2)CC1, C10H16O:

27
O=C[C@H]1CC[C@@H](C2CC2)CC1
H 0.060 1.939 1.286
C 2.947 -0.219 -1.619
H 1.117 0.710 1.970
C -1.623 0.336 -0.088
H -1.114 -0.180 1.886
C -0.590 -0.087 0.929
H -2.728 1.581 1.370
H 1.385 -2.354 -0.834
C 0.024 -1.448 0.586
C -3.026 -0.179 0.049
H 2.654 -0.619 0.416
H -0.772 -2.175 0.421
H 3.774 0.506 -1.493
H 0.361 -1.125 -1.529
H 2.220 1.768 0.046
C 0.935 -1.381 -0.636
C 2.023 -0.337 -0.438
H -1.271 0.460 -1.103
C 0.512 0.964 1.095
H 0.858 1.386 -0.994
H -3.580 -0.412 -0.847
H -3.235 -0.820 0.893
H 0.606 -1.800 1.443
C 1.424 1.040 -0.125
O 2.828 -0.830 -2.654
C -2.720 1.268 0.336
H -3.070 2.009 -0.366

Frequencies (harmonic, cm-1): 54, 70, 97, 169, 196, 230, 264, 281, 344, 396, 421, 433, 504, 611, 698, 768, 784, 799, 832, 833, 876, 918, 934, 939, 967, 970, 987, 1045, 1052, 1058, 1074, 1081, 1102, 1122, 1142, 1174, 1194, 1203, 1219, 1230, 1271, 1289, 1312, 1317, 1338, 1348, 1368, 1378, 1390, 1406, 1425, 1445, 1474, 1484, 1493, 1495, 1507, 1519, 1777, 2900, 2984, 3010, 3018, 3028, 3028, 3050, 3070, 3075, 3078, 3096, 3138, 3143, 3164, 3225, 3238
Zero-point energy: 152.0 kcal/mol
Entropy at 298.15 K (vibrations below 60 cm^-1 counted as 60): 424.2 J/(mol K)
Rotational constants (GHz): 2.180, 0.620, 0.593